**Bond lengths and angles (computed, gas phase, atoms numbered as in the SMILES, hydrogens last)**

OC[C@H]1CO[C@H](CO)C1:

bond,length (Å)
O1-C2,1.417
C2-C3,1.523
C3-C4,1.523
C4-O5,1.428
O5-C6,1.444
C6-C7,1.513
C7-O8,1.410
C6-C9,1.536
C9-C3,1.536
O1-H10,0.963
C2-H11,1.096
C2-H12,1.090
C3-H13,1.091
C4-H14,1.094
C4-H15,1.089
C6-H16,1.089
C7-H17,1.097
C7-H18,1.090
O8-H19,0.961
C9-H20,1.087
C9-H21,1.091

angle,value (degrees)
O1-C2-C3,113.3
C2-C3-C4,111.6
C2-C3-C9,112.3
C4-C3-C9,101.3
C3-C4-O5,104.2
C4-O5-C6,106.9
O5-C6-C7,108.5
O5-C6-C9,106.5
C7-C6-C9,113.1
C6-C7-O8,111.6
C6-C9-C3,104.3

O=C(/C=C/CC1CC1)CO:

bond,length (Å)
O1=C2,1.217
C2-C3,1.475
C3=C4,1.337
C4-C5,1.495
C5-C6,1.503
C6-C7,1.502
C7-C8,1.505
C2-C9,1.511
C9-O10,1.396
C8-C6,1.500
C3-H11,1.083
C4-H12,1.085
C5-H13,1.094
C5-H14,1.095
C6-H15,1.082
C7-H16,1.079
C7-H17,1.080
C8-H18,1.079
C8-H19,1.080
C9-H20,1.096
C9-H21,1.096
O10-H22,0.967

angle,value (degrees)
O1-C2-C3,124.0
O1-C2-C9,119.2
C3-C2-C9,116.8
C2-C3-C4,121.0
C3-C4-C5,125.6
C4-C5-C6,115.2
C5-C6-C7,119.2
C5-C6-C8,119.1
C7-C6-C8,60.1
C6-C7-C8,59.9
C7-C8-C6,60.0
C2-C9-O10,111.4

COc1nnc(Cl)c(C(F)F)c1N:

bond,length (Å)
C1-O2,1.431
O2-C3,1.344
C3:N4,1.301
N4:N5,1.353
N5:C6,1.307
C6-Cl7,1.733
C6:C8,1.408
C8-C9,1.494
C9-F10,1.361
C9-F11,1.369
C8:C12,1.384
C12-N13,1.351
C12:C3,1.426
C1-H14,1.087
C1-H15,1.087
C1-H16,1.084
C9-H17,1.084
N13-H18,1.003
N13-H19,1.002

angle,value (degrees)
C1-O2-C3,115.7
O2-C3-N4,120.4
O2-C3-C12,114.7
N4-C3-C12,124.9
C3-N4-N5,120.0
N4-N5-C6,117.7
N5-C6-Cl7,114.5
N5-C6-C8,126.0
Cl7-C6-C8,119.4
C6-C8-C9,122.8
C6-C8-C12,116.2
C9-C8-C12,121.0
C8-C9-F10,110.3
C8-C9-F11,110.0